Calculated positions (bohr) and forces (hartree/bohr, ±0.00018), a distorted molecule. Atoms in the order of the SMILES, hydrogens last

## N#Cc1ccc([C@@H]2[C@H]3[C@H](CO)[C@@H]23)cc1

Energy above the relaxed shape: 0.0633 hartree

atom  x (bohr)  y (bohr)  z (bohr)  Fx (hartree/bohr)  Fy (hartree/bohr)  Fz (hartree/bohr)
N1    -7.405    -8.768    -1.911    -0.0459            -0.0640            -0.0060
C2    -6.077    -7.113    -1.762    0.0574             0.1009             0.0111
C3    -4.509    -4.732    -1.559    0.0164             -0.0923            -0.0367
C4    -5.185    -2.801    -0.091    -0.0083            0.0561             0.0299
C5    -3.457    -0.652    0.034     -0.0612            -0.0597            0.0029
C6    -1.267    -0.691    -1.228    0.0099             0.0091             -0.0088
C7    0.360     1.522     -1.204    0.0242             0.0532             0.0251
C8    3.022     1.365     -0.330    0.0081             -0.0727            0.0046
C9    3.431     3.822     0.733     0.0633             0.0825             -0.0196
C10   5.550     4.403     2.707     -0.0086            -0.1410            -0.0668
O11   5.106     6.354     4.002     -0.0341            0.1249             0.0824
C12   1.189     2.580     1.479     -0.0363            -0.0075            -0.0636
C13   -0.623    -2.747    -2.680    0.0348             -0.0294            -0.0262
C14   -2.114    -4.896    -2.857    -0.0165            0.0242             0.0045
H15   -7.053    -2.818    0.944     0.0275             0.0026             -0.0139
H16   -4.116    0.874     1.046     -0.0056            0.0341             0.0218
H17   0.039     3.051     -2.593    -0.0040            -0.0110            0.0050
H18   3.924     -0.475    0.155     -0.0036            0.0221             -0.0056
H19   3.388     5.439     -0.668    -0.0075            -0.0131            0.0148
H20   7.337     4.605     1.747     0.0060             0.0001             -0.0049
H21   5.644     2.612     3.862     0.0056             0.0085             -0.0050
H22   3.444     6.428     4.793     0.0152             -0.0061            -0.0097
H23   0.598     1.878     3.156     -0.0137            -0.0210            0.0482
H24   1.244     -2.590    -3.657    -0.0198            -0.0079            0.0065
H25   -1.633    -6.497    -4.079    -0.0033            0.0076             0.0098